Geometry of O=CCC(=O)OCC(=O)O, C5H6O5, computed (gas phase, Å, at the energy minimum)

Rotational constants (GHz): 4.094, 0.593, 0.578

16
O=CCC(=O)OCC(=O)O C5H6O5
O 1.7363 1.2174 -3.5578
C 1.3654 1.2906 -2.4132
C 1.3736 0.1088 -1.4764
C 0.0986 0.0100 -0.6888
O -0.8086 0.7971 -0.7241
O 0.0943 -1.0991 0.0793
C -1.0172 -1.1942 0.9503
C -0.8851 -0.2060 2.0869
O 0.0507 0.5180 2.2728
O -1.9680 -0.2658 2.8789
H 1.0136 2.2401 -1.9837
H 2.1891 0.2320 -0.7585
H 1.5565 -0.8108 -2.0281
H -1.0135 -2.2043 1.3497
H -1.9528 -1.0110 0.4265
H -1.8328 0.3772 3.5864